**Computed conformers of C[C@H]1CCN(C(=O)CC=O)[C@@H](P(C)C)[C@@]1(CO)OC(F)(F)F (isolated molecules, atoms numbered as in the SMILES, hydrogens last, ±0.4 kJ/mol)**

{"conformer": "1", "shape": "C4-N5-C6-O7 -163°; N5-C6-C8-C9 171°; C6-C8-C9-O10 -130°; N5-C11-P12-C13 -50°; C11-C15-C16-O17 -60°; hydrogen bond O17-H···O7 2.00 Å", "relative_energy_kj_per_mol": 0.0}
{"conformer": "2", "shape": "C4-N5-C6-O7 -162°; N5-C6-C8-C9 -87°; C6-C8-C9-O10 10°; N5-C11-P12-C13 -85°; C11-C15-C16-O17 49°; hydrogen bond O17-H···O7 1.98 Å", "relative_energy_kj_per_mol": 4.2}
{"conformer": "3", "shape": "C4-N5-C6-O7 -162°; N5-C6-C8-C9 168°; C6-C8-C9-O10 -130°; N5-C11-P12-C13 -151°; C11-C15-C16-O17 -58°; hydrogen bond O17-H···O7 2.02 Å", "relative_energy_kj_per_mol": 8.9}
{"conformer": "4", "shape": "C4-N5-C6-O7 -164°; N5-C6-C8-C9 174°; C6-C8-C9-O10 -132°; N5-C11-P12-C13 40°; C11-C15-C16-O17 -73°", "relative_energy_kj_per_mol": 9.1}
{"conformer": "5", "shape": "C4-N5-C6-O7 4°; N5-C6-C8-C9 -177°; C6-C8-C9-O10 -130°; N5-C11-P12-C13 -151°; C11-C15-C16-O17 -172°", "relative_energy_kj_per_mol": 16.3}